Relaxed molecules, computed positions (Å). Atoms in the order of the SMILES, hydrogens last

## O=[N+]([O-])c1ccc(/C(Cc2cccs2)=N/O)cc1

Bonds of each atom but hydrogen, with their lengths:
O1: N2 1.222
N2: O1 1.222, O3 1.223, C4 1.467
O3: N2 1.223
C4: N2 1.467, C5 1.388, C18 1.384
C5: C4 1.388, C6 1.384, H19 1.079
C6: C5 1.384, C7 1.400, H20 1.079
C7: C6 1.400, C8 1.479, C17 1.398
C8: C7 1.479, C9 1.504, N15 1.284
C9: C8 1.504, C10 1.504, H21 1.088, H22 1.091
C10: C9 1.504, C11 1.367, S14 1.720
C11: C10 1.367, C12 1.423, H23 1.080
C12: C11 1.423, C13 1.365, H24 1.079
C13: C12 1.365, S14 1.712, H25 1.076
S14: C10 1.720, C13 1.712
N15: C8 1.284, O16 1.396
O16: N15 1.396, H26 0.960
C17: C7 1.398, C18 1.389, H27 1.081
C18: C4 1.384, C17 1.389, H28 1.078

Double bonds: O1=N2, C8=N15
Aromatic bonds: C4:C5, C4:C18, C5:C6, C6:C7, C7:C17, C10:C11, C10:S14, C11:C12, C12:C13, C13:S14, C17:C18

28
O=[N+]([O-])c1ccc(/C(Cc2cccs2)=N/O)cc1
O 5.482 -0.506 -0.792
N 4.663 0.390 -0.652
O 4.939 1.572 -0.505
C 3.243 0.020 -0.664
C 2.898 -1.312 -0.846
C 1.557 -1.655 -0.857
C 0.569 -0.677 -0.688
C -0.863 -1.045 -0.688
C -1.914 -0.001 -0.945
C -2.271 0.742 0.313
C -2.293 0.277 1.598
C -2.696 1.267 2.537
C -2.970 2.467 1.948
S -2.740 2.396 0.253
N -1.126 -2.276 -0.437
O -2.499 -2.531 -0.435
C 0.951 0.656 -0.512
C 2.293 1.012 -0.496
H 3.672 -2.051 -0.981
H 1.259 -2.682 -1.003
H -2.796 -0.485 -1.358
H -1.539 0.699 -1.693
H -2.027 -0.737 1.856
H -2.775 1.094 3.599
H -3.292 3.382 2.414
H -2.530 -3.473 -0.250
H 0.203 1.422 -0.364
H 2.605 2.034 -0.355

## COOCCCC[N+](=O)[O-]

Bonds of each atom but hydrogen, with their lengths:
C1: O2 1.416, H11 1.090, H12 1.089, H13 1.088
O2: C1 1.416, O3 1.452
O3: O2 1.452, C4 1.420
C4: O3 1.420, C5 1.517, H14 1.091, H15 1.092
C5: C4 1.517, C6 1.526, H16 1.091, H17 1.093
C6: C5 1.526, C7 1.515, H18 1.090, H19 1.089
C7: C6 1.515, N8 1.503, H20 1.086, H21 1.088
N8: C7 1.503, O9 1.220, O10 1.220
O9: N8 1.220
O10: N8 1.220

Double bond: N8=O9

21
COOCCCC[N+](=O)[O-]
C 1.529 -1.478 1.899
O 0.858 -2.178 0.867
O -0.123 -1.251 0.331
C 0.204 -1.103 -1.043
C -0.896 -0.265 -1.666
C -0.904 1.217 -1.301
C -1.094 1.528 0.170
N 0.179 1.501 0.968
O 0.050 1.457 2.180
O 1.246 1.568 0.380
H 0.832 -1.173 2.679
H 2.055 -0.607 1.510
H 2.240 -2.198 2.298
H 1.181 -0.627 -1.141
H 0.237 -2.091 -1.506
H -0.795 -0.350 -2.749
H -1.856 -0.716 -1.403
H -1.731 1.691 -1.830
H 0.009 1.701 -1.644
H -1.754 0.833 0.680
H -1.466 2.539 0.321